Computed reaction thermochemistry (isolated molecules, 298.15 K, ±0.6 kcal/mol)

| reaction | heat of reaction (kcal/mol) | ΔG (kcal/mol) |
| --- | --- | --- |
| NCC1CCCNC1 + chlorine (ClCl) -> NCC1CNCCC1Cl + hydrogen chloride (Cl) | -31.4 | -30.8 |
| NCC1CCCNC1 + chlorine (ClCl) -> NCC1(Cl)CCCNC1 + hydrogen chloride (Cl) | -34.7 | -33.6 |
| NCC1CCCNC1 + methane (C) -> CC1CCCNC1 + methylamine (CN) | 4.9 | 3.0 |